## Calculated conformers of CCc1ccc(C(=O)OC)cc1 (gas phase, atoms numbered as in the SMILES, hydrogens last, ±0.4 kJ/mol)

conformer,shape,energy above the lowest (kJ/mol)
1,C1-C2-C3-C4 86°; C5-C6-C7-O8 -1°; C6-C7-O9-C10 -180°,0.0
2,C1-C2-C3-C4 -180°; C5-C6-C7-O8 0°; C6-C7-O9-C10 -180°,3.3